**Calculated proton affinities of NCCNC(=O)c1ccccc1 (isolated molecules, 298.15 K, from a machine-learned potential, ±0.5 kcal/mol)**

ion formed: atom; proton affinity (kcal/mol)
[NH3+]CCNC(=O)c1ccccc1: N; 233.5